Calculated bonds broken and formed (gas phase, 298.15 K, bond dissociation enthalpies in kcal/mol, ±0.6 kcal/mol)

C=C(C)c1ccc(C(F)(F)F)cc1 + Cl → C=C(Cl)c1ccc(C(F)(F)F)cc1 + C: ΔH 5.0 kcal/mol
  broken: C-C in C=C(C)c1ccc(C(F)(F)F)cc1 93.3, Cl-H in Cl 103.0
  formed: C-Cl in C=C(Cl)c1ccc(C(F)(F)F)cc1 86.6, C-H in C 104.7